**Enthalpies of homolysis (computed, isolated molecules, 298.15 K, from a machine-learned potential, ±2 kJ/mol)**

**C=C(C=CC=O)S(C)(=O)=O**

bond	radicals formed	enthalpy of homolysis (kJ/mol)
C-C	C=[C]S(C)(=O)=O + [CH]=CC=O	486
C-C	[CH]=CC(=C)S(C)(=O)=O + formyl radical, [CH]=O	408
C-S	C=[C]C=CC=O + C[S](=O)=O	274
C-S	C=C(C=CC=O)[S](=O)=O + methyl radical, [CH3]	305
C-H	[CH]=C(C=CC=O)S(C)(=O)=O + hydrogen atom, [H]	468
C-H	C=C([C]=CC=O)S(C)(=O)=O + hydrogen atom, [H]	431
C-H	C=C(C=[C]C=O)S(C)(=O)=O + hydrogen atom, [H]	475
C-H	C=C(C=C[C]=O)S(C)(=O)=O + hydrogen atom, [H]	379
C-H	[CH2]S(=O)(=O)C(=C)C=CC=O + hydrogen atom, [H]	438

**Sc1nccc2n[nH]nc12**

bond	radicals formed	enthalpy of homolysis (kJ/mol)
C-S	sulfanyl radical, [SH] + [c]1nccc2n[nH]nc12	358
S-H	[S]c1nccc2n[nH]nc12 + hydrogen atom, [H]	367
C-H	Sc1n[c]cc2n[nH]nc12 + hydrogen atom, [H]	458
C-H	Sc1nc[c]c2n[nH]nc12 + hydrogen atom, [H]	484
N-H	Sc1nccc2c1=N[N]N=2 + hydrogen atom, [H]	421

**CC(=O)NC1CN(C=O)CCO1**

bond	radicals formed	enthalpy of homolysis (kJ/mol)
C-C	methyl radical, [CH3] + O=[C]NC1CN(C=O)CCO1	371
C-N	acetyl radical, C[C]=O + [NH]C1CN(C=O)CCO1	400
C-N	CC([NH])=O + O=CN1C[CH]OCC1	407
C-N	CC(=O)NC1C[N]CCO1 + formyl radical, [CH]=O	394
C-H	[CH2]C(=O)NC1CN(C=O)CCO1 + hydrogen atom, [H]	412
N-H	CC(=O)[N]C1CN(C=O)CCO1 + hydrogen atom, [H]	448
C-H	CC(=O)N[C]1CN(C=O)CCO1 + hydrogen atom, [H]	394
C-H	CC(=O)NC1[CH]N(C=O)CCO1 + hydrogen atom, [H]	401
C-H	CC(=O)NC1CN([C]=O)CCO1 + hydrogen atom, [H]	398
C-H	CC(=O)NC1CN(C=O)[CH]CO1 + hydrogen atom, [H]	396
C-H	CC(=O)NC1CN(C=O)C[CH]O1 + hydrogen atom, [H]	406

**C#Cc1cccc(C(=O)CS)c1**

bond	radicals formed	enthalpy of homolysis (kJ/mol)
C-C	[C]#C + O=C(CS)c1c[c]ccc1	584
C-C	C#Cc1c[c]ccc1 + O=[C]CS	409
C-C	C#Cc1cccc([C]=O)c1 + [CH2]S	323
C-S	C#Cc1cccc(C([CH2])=O)c1 + sulfanyl radical, [SH]	284
C-H	[C]#Cc1cccc(C(=O)CS)c1 + hydrogen atom, [H]	549
C-H	C#Cc1[c]ccc(C(=O)CS)c1 + hydrogen atom, [H]	478
C-H	C#Cc1c[c]cc(C(=O)CS)c1 + hydrogen atom, [H]	473
C-H	C#Cc1cc[c]c(C(=O)CS)c1 + hydrogen atom, [H]	469
C-H	C#Cc1cccc(C(=O)[CH]S)c1 + hydrogen atom, [H]	338
S-H	C#Cc1cccc(C(=O)C[S])c1 + hydrogen atom, [H]	366
C-H	C#Cc1[c]c(C(=O)CS)ccc1 + hydrogen atom, [H]	472

**CCCC(O)CCC**

bond	radicals formed	enthalpy of homolysis (kJ/mol)
C-C	methyl radical, [CH3] + [CH2]CC(O)CCC	370
C-C	ethyl radical, [CH2]C + [CH2]C(O)CCC	372
C-C	[CH2]CC + CCC[CH]O	361
C-O	CCC[CH]CCC + hydroxyl radical, [OH]	399
C-H	[CH2]CCC(O)CCC + hydrogen atom, [H]	425
C-H	C[CH]CC(O)CCC + hydrogen atom, [H]	411
C-H	CC[CH]C(O)CCC + hydrogen atom, [H]	417
C-H	CCC[C](O)CCC + hydrogen atom, [H]	395
O-H	CCCC([O])CCC + hydrogen atom, [H]	443

**O=C1CC(F)CCN1c1ccccc1**

bond	radicals formed	enthalpy of homolysis (kJ/mol)
C-F	O=C1C[CH]CCN1c1ccccc1 + fluorine atom, [F]	474
C-N	O=C1CC(F)CC[N]1 + phenyl radical, [c]1ccccc1	439
C-H	O=C1[CH]C(F)CCN1c1ccccc1 + hydrogen atom, [H]	399
C-H	O=C1C[C](F)CCN1c1ccccc1 + hydrogen atom, [H]	415
C-H	O=C1CC(F)[CH]CN1c1ccccc1 + hydrogen atom, [H]	424
C-H	O=C1CC(F)C[CH]N1c1ccccc1 + hydrogen atom, [H]	383
C-H	O=C1CC(F)CCN1c1[c]cccc1 + hydrogen atom, [H]	469
C-H	O=C1CC(F)CCN1c1c[c]ccc1 + hydrogen atom, [H]	471
C-H	O=C1CC(F)CCN1c1cc[c]cc1 + hydrogen atom, [H]	474